# Bonds broken and formed, computed (isolated molecules, 298.15 K, bond dissociation enthalpies in kJ/mol, ±2 kJ/mol)

CCc1ccc2cc(C#N)oc2c1 + S (hydrogen sulfide) → CCS + N#Cc1cc2ccccc2o1
Broken: C-C in CCc1ccc2cc(C#N)oc2c1 430.9, S-H in S (hydrogen sulfide) 380.5
Formed: C-S in CCS 310.7, C-H in N#Cc1cc2ccccc2o1 474.1
ΔH = 811.4 - 784.8 = 26.6 kJ/mol

CC(=O)OCC(=O)OCCN + [H][H] (hydrogen) → COC(C)=O (methyl acetate) + NCCOC=O
Broken: C-C in CC(=O)OCC(=O)OCCN 379.2, H-H in [H][H] (hydrogen) 435.4
Formed: C-H in COC(C)=O (methyl acetate) 415.7, C-H in NCCOC=O 413.8
ΔH = 814.6 - 829.5 = -14.9 kJ/mol